Calculated tautomers (isolated molecules, 298.15 K, from a machine-learned potential, ±1.5 kJ/mol):

tautomer A: tautomer B, ΔH (A to B) (kJ/mol), ΔG (A to B) (kJ/mol)
C=C1NC(CO)=CS1: Cc1nc(CO)cs1, -93, -96
O=C(O)c1cccc(C(O)=CBr)c1: O=C(O)c1cccc(C(=O)CBr)c1, -30, -30
CC=C1NC(Br)=CO1: CCc1nc(Br)co1, -110, -108
CSCSC=[N+]([O-])O: CSCSC[N+](=O)[O-], -49, -48